# Geometry and vibrations, computed (isolated molecules, Å, at the energy minimum)

## CN(C)[C@@H]1CC[C@H](CN)[C@@H]2CCCCC[C@H]2C1, C15H30N2

47
C15H30N2
C 0.000 3.131 -2.105
N -0.019 2.435 -0.829
C -0.395 3.381 0.211
C 1.275 1.814 -0.519
C 1.765 0.908 -1.645
C 0.907 -0.322 -1.909
C 0.977 -1.361 -0.784
C 0.920 -2.777 -1.360
N 2.157 -3.069 -2.083
C -0.056 -1.179 0.340
C -1.491 -1.437 -0.146
C -2.492 -1.805 0.948
C -2.578 -0.868 2.153
C -1.323 -0.898 3.027
C -0.198 0.038 2.578
C -0.012 0.192 1.064
C 1.223 1.068 0.825
H 0.083 2.430 -2.931
H 0.828 3.855 -2.176
H -0.935 3.675 -2.223
H 0.367 4.163 0.355
H -0.547 2.875 1.161
H -1.331 3.863 -0.065
H 2.029 2.617 -0.409
H 2.772 0.578 -1.376
H 1.880 1.486 -2.561
H -0.130 -0.026 -2.083
H 1.271 -0.797 -2.821
H 1.969 -1.279 -0.322
H 0.711 -3.490 -0.552
H 0.101 -2.855 -2.077
H 2.093 -3.961 -2.555
H 2.930 -3.139 -1.433
H 0.188 -1.954 1.078
H -1.503 -2.250 -0.875
H -1.840 -0.545 -0.674
H -3.480 -1.886 0.489
H -2.246 -2.804 1.324
H -3.431 -1.184 2.756
H -2.793 0.154 1.829
H -0.961 -1.928 3.065
H -1.586 -0.639 4.055
H 0.744 -0.300 3.021
H -0.385 1.035 2.989
H -0.860 0.764 0.685
H 2.140 0.483 0.928
H 1.262 1.805 1.630

Frequencies (harmonic, cm-1): 45, 74, 88, 95, 114, 146, 157, 192, 222, 240, 243, 252, 270, 281, 290, 310, 338, 359, 369, 376, 422, 427, 465, 479, 498, 511, 516, 538, 631, 681, 751, 787, 797, 816, 836, 854, 867, 876, 898, 931, 944, 974, 976, 996, 1005, 1018, 1038, 1053, 1065, 1068, 1070, 1089, 1098, 1112, 1118, 1124, 1137, 1142, 1169, 1179, 1183, 1199, 1220, 1228, 1240, 1245, 1254, 1275, 1293, 1304, 1309, 1315, 1324, 1338, 1342, 1349, 1361, 1374, 1378, 1382, 1386, 1391, 1393, 1401, 1402, 1408, 1420, 1428, 1428, 1442, 1473, 1484, 1486, 1489, 1491, 1494, 1500, 1500, 1503, 1509, 1513, 1515, 1518, 1532, 1658, 2877, 2930, 2937, 2971, 2978, 2991, 3002, 3007, 3019, 3024, 3025, 3030, 3035, 3038, 3040, 3058, 3058, 3065, 3067, 3069, 3075, 3082, 3083, 3084, 3087, 3090, 3130, 3135, 3501, 3589
Zero-point energy: 1161 kJ/mol
Entropy at 298.15 K (vibrations below 60 cm^-1 counted as 60): 544.3 J/(mol K)
Rotational constants (GHz): 0.480, 0.433, 0.280

## CN(C)[C@@H]1CC[C@H](CO)N1, C7H16N2O

26
C7H16N2O
C 0.290 2.158 -1.270
N 0.580 1.204 -0.207
C 1.904 1.495 0.333
C 0.511 -0.174 -0.714
C -0.921 -0.519 -1.191
C -1.327 -1.756 -0.382
C -0.416 -1.706 0.849
C -0.995 -0.899 2.005
O -1.461 0.381 1.637
N 0.836 -1.106 0.362
H 0.331 3.167 -0.864
H -0.702 1.995 -1.680
H 1.023 2.086 -2.087
H 1.910 2.512 0.722
H 2.681 1.416 -0.442
H 2.134 0.800 1.132
H 1.250 -0.293 -1.522
H -1.595 0.302 -0.960
H -0.952 -0.696 -2.265
H -2.385 -1.746 -0.123
H -1.121 -2.667 -0.945
H -0.194 -2.703 1.237
H -0.232 -0.832 2.787
H -1.854 -1.433 2.412
H -0.742 0.845 1.171
H 1.445 -1.828 0.006

Frequencies (harmonic, cm-1): 79, 105, 154, 185, 231, 247, 251, 277, 354, 379, 391, 478, 512, 526, 682, 720, 766, 792, 806, 864, 880, 941, 953, 993, 1010, 1052, 1064, 1066, 1084, 1118, 1126, 1156, 1188, 1214, 1239, 1243, 1252, 1290, 1308, 1328, 1331, 1345, 1363, 1404, 1410, 1436, 1459, 1470, 1484, 1493, 1494, 1501, 1506, 1507, 1512, 1526, 2944, 2950, 2955, 3006, 3047, 3062, 3076, 3078, 3094, 3096, 3107, 3137, 3149, 3165, 3521, 3562
Zero-point energy: 625 kJ/mol
Entropy at 298.15 K (vibrations below 60 cm^-1 counted as 60): 407.4 J/(mol K)
Rotational constants (GHz): 1.956, 1.084, 0.997